**Vibrations (calculated, gas phase, harmonic)**

O=C(O)COCC1CC1, C6H10O3:

Frequencies (harmonic, cm-1): 32, 50, 94, 124, 133, 245, 297, 404, 413, 556, 581, 643, 683, 782, 825, 850, 892, 930, 957, 1031, 1047, 1056, 1074, 1085, 1135, 1164, 1203, 1210, 1227, 1246, 1254, 1297, 1354, 1396, 1414, 1461, 1477, 1499, 1519, 1526, 1854, 2991, 3022, 3034, 3066, 3148, 3153, 3178, 3235, 3248, 3698
Zero-point energy: 4.327 eV
Entropy at 298.15 K (vibrations below 60 cm^-1 counted as 60): 405.6 J/(mol K)
Rotational constants (GHz): 5.363, 0.646, 0.602

O=C(O)COCC1CCC1, C7H12O3:

Frequencies (harmonic, cm-1): 22, 52, 80, 112, 156, 226, 272, 315, 323, 466, 506, 564, 632, 647, 699, 770, 778, 866, 906, 909, 937, 940, 976, 996, 1054, 1126, 1127, 1149, 1160, 1207, 1213, 1252, 1256, 1261, 1272, 1276, 1305, 1321, 1327, 1393, 1420, 1441, 1474, 1484, 1492, 1511, 1521, 1837, 2981, 3008, 3050, 3057, 3064, 3069, 3075, 3100, 3116, 3129, 3139, 3775
Zero-point energy: 5.120 eV
Entropy at 298.15 K (vibrations below 60 cm^-1 counted as 60): 420.9 J/(mol K)
Rotational constants (GHz): 3.729, 0.593, 0.556

O=C(O)COC[C@H]1CO1, C5H8O4:

Frequencies (harmonic, cm-1): 30, 56, 88, 157, 218, 294, 329, 389, 480, 504, 533, 644, 662, 791, 869, 871, 936, 991, 996, 1064, 1102, 1140, 1160, 1164, 1182, 1211, 1281, 1298, 1330, 1335, 1372, 1436, 1461, 1479, 1497, 1534, 1833, 3051, 3055, 3113, 3117, 3118, 3149, 3213, 3774
Zero-point energy: 3.677 eV
Entropy at 298.15 K (vibrations below 60 cm^-1 counted as 60): 396.5 J/(mol K)
Rotational constants (GHz): 3.117, 0.928, 0.866

O=C(O)COCCF, C4H7FO3:

Frequencies (harmonic, cm-1): 35, 60, 97, 155, 275, 278, 328, 455, 505, 561, 647, 673, 859, 879, 916, 1034, 1089, 1109, 1146, 1157, 1221, 1265, 1302, 1317, 1331, 1409, 1435, 1454, 1475, 1504, 1507, 1834, 3008, 3011, 3061, 3074, 3112, 3128, 3773
Zero-point energy: 3.191 eV
Entropy at 298.15 K (vibrations below 60 cm^-1 counted as 60): 385.4 J/(mol K)
Rotational constants (GHz): 6.392, 0.861, 0.794

O=C(O)COCCO, C4H8O4:

Frequencies (harmonic, cm-1): 39, 58, 99, 155, 267, 288, 334, 392, 464, 505, 567, 645, 672, 851, 871, 924, 1021, 1073, 1106, 1137, 1153, 1212, 1236, 1276, 1309, 1328, 1389, 1411, 1436, 1448, 1475, 1506, 1512, 1836, 3008, 3016, 3034, 3079, 3107, 3114, 3774, 3829
Zero-point energy: 3.531 eV
Entropy at 298.15 K (vibrations below 60 cm^-1 counted as 60): 388.7 J/(mol K)
Rotational constants (GHz): 6.218, 0.901, 0.830

O=C(O)COCF, C3H5FO3:

Frequencies (harmonic, cm-1): 59, 77, 155, 244, 342, 479, 506, 577, 644, 664, 874, 1010, 1022, 1049, 1152, 1181, 1229, 1294, 1325, 1338, 1427, 1450, 1485, 1547, 1837, 3062, 3085, 3133, 3170, 3774
Zero-point energy: 2.429 eV
Entropy at 298.15 K (vibrations below 60 cm^-1 counted as 60): 355.3 J/(mol K)
Rotational constants (GHz): 5.842, 1.475, 1.381